**Electron affinities of radicals (calculated, isolated molecules, 298.15 K, from a machine-learned potential, ±2 kJ/mol)**

{"radical": "CN(C)CC=CC(=O)[CH]C=O", "anion": "CN(C)CC=CC(=O)[CH-]C=O", "electron_affinity_kj_per_mol": 284}
{"radical": "CN(C)CC=CC(=O)[CH]CN", "anion": "CN(C)CC=CC(=O)[CH-]CN", "electron_affinity_kj_per_mol": 203}
{"radical": "CN(C)CC=CC(=O)CC[NH]", "anion": "CN(C)CC=CC(=O)CC[NH-]", "electron_affinity_kj_per_mol": 122}